Isomers of C14H19NO (calculated, isolated molecules, 298.15 K, ±0.011 eV)

isomer,ΔH relative to the lowest isomer listed (eV)
CC(=O)N[C@H]1CC[C@@H](c2ccccc2)CC1,0.037
CC(=O)N[C@H]1CC[C@H](c2ccccc2)CC1,0.000